Effects of one substituent, computed (isolated molecules, 298.15 K, machine-learned potential, ±0.02 eV):

Bond dissociation enthalpy

| substituent | molecule | product | bond dissociation enthalpy (eV) |
| --- | --- | --- | --- |
| methoxycarbonyl | COC(=O)COC(=O)CO[N+](=O)[O-] | [CH2]C(=O)OC + [O]C(=O)CO[N+](=O)[O-] | 3.753 |
| vinyl | C=CCOC(=O)CO[N+](=O)[O-] | [CH2]C=C + [O]C(=O)CO[N+](=O)[O-] | 3.354 |
| benzyl | O=C(CO[N+](=O)[O-])OCCc1ccccc1 | [O]C(=O)CO[N+](=O)[O-] + [CH2]Cc1ccccc1 | 4.102 |
| isopropyl | CC(C)COC(=O)CO[N+](=O)[O-] | [CH2]C(C)C + [O]C(=O)CO[N+](=O)[O-] | 4.070 |
| ethynyl | C#CCOC(=O)CO[N+](=O)[O-] | C#C[CH2] + [O]C(=O)CO[N+](=O)[O-] | 3.359 |
| formyl | O=CCOC(=O)CO[N+](=O)[O-] | [CH2]C=O + [O]C(=O)CO[N+](=O)[O-] | 3.607 |
| acetoxy | CC(=O)OCOC(=O)CO[N+](=O)[O-] | [CH2]OC(C)=O + [O]C(=O)CO[N+](=O)[O-] | 4.038 |
| H | COC(=O)CO[N+](=O)[O-] | [CH3] + [O]C(=O)CO[N+](=O)[O-] | 3.943 |

Proton affinity

| substituent | molecule | product | proton affinity (eV) |
| --- | --- | --- | --- |
| trifluoromethyl | NC1CCN(C(F)(F)F)C(=O)C1 | NC1CCN(C(F)(F)F)C(=[OH+])C1 | 9.051 |
| chloro | NC1CCN(Cl)C(=O)C1 | NC1CCN(Cl)C(=[OH+])C1 | 9.356 |
| cyano | N#CN1CCC(N)CC1=O | N#CN1CCC(N)CC1=[OH+] | 8.799 |
| ethyl | CCN1CCC(N)CC1=O | CCN1CCC(N)CC1=[OH+] | 9.784 |
| tert-butyl | CC(C)(C)N1CCC(N)CC1=O | CC(C)(C)N1CCC(N)CC1=[OH+] | 9.756 |
| benzyl | NC1CCN(Cc2ccccc2)C(=O)C1 | NC1CCN(Cc2ccccc2)C(=[OH+])C1 | 9.688 |
| acetoxy | CC(=O)ON1CCC(N)CC1=O | CC(=O)ON1CCC(N)CC1=[OH+] | 9.448 |
| acetyl | CC(=O)N1CCC(N)CC1=O | CC(=O)N1CCC(N)CC1=[OH+] | 9.518 |

| substituent | molecule | product | proton affinity (eV) |
| --- | --- | --- | --- |
| tert-butyl | CC(C)(C)c1cc(-c2ccccc2)no1 | CC(C)(C)c1cc(-c2ccccc2)[nH+]o1 | 9.482 |
| aminomethyl | NCc1cc(-c2ccccc2)no1 | NCc1cc(-c2ccccc2)[nH+]o1 | 9.440 |
| cyclopropyl | c1ccc(-c2cc(C3CC3)on2)cc1 | c1ccc(-c2cc(C3CC3)o[nH+]2)cc1 | 9.512 |
| fluoro | Fc1cc(-c2ccccc2)no1 | Fc1cc(-c2ccccc2)[nH+]o1 | 8.957 |
| methylthio | CSc1cc(-c2ccccc2)no1 | CSc1cc(-c2ccccc2)[nH+]o1 | 9.423 |
| acetyl | CC(=O)c1cc(-c2ccccc2)no1 | CC(=O)c1cc(-c2ccccc2)[nH+]o1 | 9.029 |
| formyl | O=Cc1cc(-c2ccccc2)no1 | O=Cc1cc(-c2ccccc2)[nH+]o1 | 8.898 |
| trifluoromethyl | FC(F)(F)c1cc(-c2ccccc2)no1 | FC(F)(F)c1cc(-c2ccccc2)[nH+]o1 | 8.797 |